## Enthalpies of homolysis, computed (isolated molecules, 298.15 K, from a machine-learned potential, ±0.5 kcal/mol)

### O=C(CCF)NCc1ccc(F)cc1

bond,radicals formed,enthalpy of homolysis (kcal/mol)
C-H,O=C(CCF)N[CH]c1ccc(F)cc1 + [H],83.7
C-N,[NH]C(=O)CCF + [CH2]c1ccc(F)cc1,84.7
C-C,[CH2]C(=O)NCc1ccc(F)cc1 + [CH2]F,88.8
C-C,O=[C]NCc1ccc(F)cc1 + [CH2]CF,89.2
C-C,[CH2]NC(=O)CCF + Fc1cc[c]cc1,97.0
C-H,O=C([CH]CF)NCc1ccc(F)cc1 + [H],97.4
C-N,O=[C]CCF + [NH]Cc1ccc(F)cc1,98.6
C-H,O=C(C[CH]F)NCc1ccc(F)cc1 + [H],99.7
N-H,O=C(CCF)[N]Cc1ccc(F)cc1 + [H],108.7
C-H,O=C(CCF)NCc1[c]cc(F)cc1 + [H],112.9
C-F,[CH2]CC(=O)NCc1ccc(F)cc1 + [F],113.0
C-H,O=C(CCF)NCc1c[c]c(F)cc1 + [H],115.0
C-F,O=C(CCF)NCc1cc[c]cc1 + [F],126.6

### O=C(CCO)NCC(F)(F)F

bond,radicals formed,enthalpy of homolysis (kcal/mol)
C-C,[CH2]C(=O)NCC(F)(F)F + [CH2]O,86.0
C-C,O=[C]NCC(F)(F)F + [CH2]CO,91.9
C-C,[CH2]NC(=O)CCO + F[C](F)F,92.7
C-H,O=C(C[CH]O)NCC(F)(F)F + [H],94.2
C-H,O=C(CCO)N[CH]C(F)(F)F + [H],94.9
C-H,O=C([CH]CO)NCC(F)(F)F + [H],96.3
C-O,[CH2]CC(=O)NCC(F)(F)F + [OH],96.6
C-N,[NH]C(=O)CCO + [CH2]C(F)(F)F,98.0
C-N,O=[C]CCO + [NH]CC(F)(F)F,98.8
O-H,[O]CCC(=O)NCC(F)(F)F + [H],106.9
N-H,O=C(CCO)[N]CC(F)(F)F + [H],109.9
C-F,O=C(CCO)NC[C](F)F + [F],127.8

### O=C(CCO)NCC1CC1

bond,radicals formed,enthalpy of homolysis (kcal/mol)
C-C,[CH2]C(=O)NCC1CC1 + [CH2]O,86.3
C-C,O=[C]NCC1CC1 + [CH2]CO,90.6
C-H,O=C(CCO)N[CH]C1CC1 + [H],92.6
C-C,[CH2]NC(=O)CCO + [CH]1CC1,92.8
C-H,O=C(C[CH]O)NCC1CC1 + [H],93.8
C-N,[NH]C(=O)CCO + [CH2]C1CC1,94.7
C-H,O=C([CH]CO)NCC1CC1 + [H],96.1
C-O,[CH2]CC(=O)NCC1CC1 + [OH],97.5
C-N,O=[C]CCO + [NH]CC1CC1,98.4
C-H,O=C(CCO)NC[C]1CC1 + [H],106.6
O-H,[O]CCC(=O)NCC1CC1 + [H],107.2
N-H,O=C(CCO)[N]CC1CC1 + [H],108.5
C-H,O=C(CCO)NCC1[CH]C1 + [H],108.9

### O=C(CCO)NCCO

bond,radicals formed,enthalpy of homolysis (kcal/mol)
C-C,[CH2]NC(=O)CCO + [CH2]O,81.8
C-C,[CH2]C(=O)NCCO + [CH2]O,85.4
C-C,O=[C]NCCO + [CH2]CO,91.0
C-H,O=C(CCO)NC[CH]O + [H],92.3
C-H,O=C(CCO)N[CH]CO + [H],93.2
C-H,O=C(C[CH]O)NCCO + [H],93.9
C-O,[CH2]CNC(=O)CCO + [OH],96.0
C-H,O=C([CH]CO)NCCO + [H],96.0
C-O,[CH2]CC(=O)NCCO + [OH],96.6
C-N,O=[C]CCO + [NH]CCO,97.9
C-N,[NH]C(=O)CCO + [CH2]CO,98.7
O-H,[O]CCNC(=O)CCO + [H],105.4
O-H,[O]CCC(=O)NCCO + [H],106.8
N-H,O=C(CCO)[N]CCO + [H],107.8

### O=C(CCO)NCCc1ccccc1

bond,radicals formed,enthalpy of homolysis (kcal/mol)
C-C,[CH2]NC(=O)CCO + [CH2]c1ccccc1,73.1
C-C,[CH2]C(=O)NCCc1ccccc1 + [CH2]O,86.4
C-H,O=C(CCO)NC[CH]c1ccccc1 + [H],90.4
C-C,O=[C]NCCc1ccccc1 + [CH2]CO,91.4
C-H,O=C(CCO)N[CH]Cc1ccccc1 + [H],93.8
C-H,O=C(C[CH]O)NCCc1ccccc1 + [H],94.9
C-H,O=C([CH]CO)NCCc1ccccc1 + [H],96.1
C-O,[CH2]CC(=O)NCCc1ccccc1 + [OH],97.0
C-N,[NH]C(=O)CCO + [CH2]Cc1ccccc1,99.3
C-N,O=[C]CCO + [NH]CCc1ccccc1,99.9
C-C,[CH2]CNC(=O)CCO + [c]1ccccc1,104.9
O-H,[O]CCC(=O)NCCc1ccccc1 + [H],107.1
N-H,O=C(CCO)[N]CCc1ccccc1 + [H],108.3
C-H,O=C(CCO)NCCc1[c]cccc1 + [H],112.4
C-H,O=C(CCO)NCCc1c[c]ccc1 + [H],112.6
C-H,O=C(CCO)NCCc1cc[c]cc1 + [H],113.0

### O=C(CCO)NCF

bond,radicals formed,enthalpy of homolysis (kcal/mol)
C-C,[CH2]C(=O)NCF + [CH2]O,85.8
C-C,O=[C]NCF + [CH2]CO,91.3
C-H,O=C(C[CH]O)NCF + [H],96.1
C-H,O=C([CH]CO)NCF + [H],96.3
C-O,[CH2]CC(=O)NCF + [OH],96.9
C-N,O=[C]CCO + [NH]CF,97.1
C-H,O=C(CCO)N[CH]F + [H],99.7
C-N,[NH]C(=O)CCO + [CH2]F,101.9
O-H,[O]CCC(=O)NCF + [H],107.8
C-F,[CH2]NC(=O)CCO + [F],109.2
N-H,O=C(CCO)[N]CF + [H],110.4

### O=C(CCO)NCO

bond,radicals formed,enthalpy of homolysis (kcal/mol)
C-C,[CH2]C(=O)NCO + [CH2]O,84.5
C-C,O=[C]NCO + [CH2]CO,90.8
C-O,[CH2]NC(=O)CCO + [OH],91.7
C-H,O=C(CCO)N[CH]O + [H],92.3
C-H,O=C(C[CH]O)NCO + [H],93.0
C-O,[CH2]CC(=O)NCO + [OH],95.8
C-H,O=C([CH]CO)NCO + [H],96.8
C-N,[NH]C(=O)CCO + [CH2]O,97.9
C-N,O=[C]CCO + [NH]CO,98.0
O-H,[O]CCC(=O)NCO + [H],105.9
O-H,[O]CNC(=O)CCO + [H],106.5
N-H,O=C(CCO)[N]CO + [H],108.5

### O=C(CCO)NCS

bond,radicals formed,enthalpy of homolysis (kcal/mol)
C-S,[CH2]NC(=O)CCO + [SH],69.0
C-C,[CH2]C(=O)NCS + [CH2]O,85.7
S-H,O=C(CCO)NC[S] + [H],88.5
C-N,[NH]C(=O)CCO + [CH2]S,91.4
C-C,O=[C]NCS + [CH2]CO,91.8
C-H,O=C(CCO)N[CH]S + [H],92.2
C-H,O=C(C[CH]O)NCS + [H],94.2
C-H,O=C([CH]CO)NCS + [H],96.0
C-O,[CH2]CC(=O)NCS + [OH],96.7
C-N,O=[C]CCO + [NH]CS,98.0
O-H,[O]CCC(=O)NCS + [H],106.9
N-H,O=C(CCO)[N]CS + [H],108.2